Vibrations, calculated (isolated molecules, harmonic):

C=C[C@@]1(OCc2cncnn2)CC[C@@H](C(=O)O)[C@H](CN)C1, C14H20N4O3:

Frequencies (harmonic, cm-1): 14, 17, 23, 49, 58, 78, 102, 108, 129, 157, 166, 182, 194, 209, 224, 249, 257, 304, 332, 369, 380, 387, 410, 429, 434, 447, 480, 520, 554, 578, 625, 639, 654, 673, 730, 756, 773, 779, 824, 842, 856, 873, 893, 922, 937, 957, 982, 986, 1002, 1011, 1026, 1030, 1047, 1055, 1063, 1081, 1085, 1092, 1106, 1130, 1138, 1142, 1150, 1174, 1177, 1208, 1222, 1236, 1260, 1280, 1293, 1300, 1304, 1318, 1332, 1336, 1354, 1366, 1379, 1384, 1393, 1398, 1428, 1430, 1438, 1447, 1456, 1492, 1499, 1509, 1511, 1515, 1562, 1612, 1666, 1690, 1812, 2963, 3019, 3020, 3035, 3042, 3049, 3060, 3060, 3086, 3087, 3089, 3100, 3144, 3154, 3208, 3214, 3239, 3516, 3599, 3762
Zero-point energy: 9.295 eV
Entropy at 298.15 K (vibrations below 60 cm^-1 counted as 60): 617.5 J/(mol K)
Rotational constants (GHz): 0.682, 0.132, 0.124

C=C[C@@]1(OCc2cncnn2)CC[C@H](C(=O)O)[C@H](CN)C1, C14H20N4O3:

Frequencies (harmonic, cm-1): 21, 33, 48, 65, 75, 88, 98, 129, 145, 162, 176, 199, 228, 242, 270, 281, 308, 316, 328, 371, 379, 390, 430, 440, 462, 484, 490, 517, 568, 612, 629, 640, 651, 664, 677, 738, 760, 784, 806, 834, 850, 869, 894, 936, 940, 955, 956, 966, 990, 1011, 1013, 1019, 1040, 1042, 1050, 1081, 1090, 1096, 1108, 1115, 1124, 1146, 1148, 1155, 1209, 1212, 1218, 1226, 1265, 1274, 1279, 1306, 1308, 1322, 1326, 1333, 1354, 1376, 1385, 1392, 1400, 1408, 1420, 1427, 1433, 1446, 1448, 1480, 1491, 1496, 1502, 1520, 1563, 1612, 1656, 1687, 1814, 3005, 3019, 3032, 3035, 3044, 3051, 3063, 3084, 3086, 3089, 3104, 3114, 3145, 3156, 3184, 3208, 3245, 3505, 3593, 3768
Zero-point energy: 9.314 eV
Entropy at 298.15 K (vibrations below 60 cm^-1 counted as 60): 602.0 J/(mol K)
Rotational constants (GHz): 0.501, 0.194, 0.169

N#CCC(=O)OC(=O)Cc1ccc(Cl)cc1, C11H8ClNO3:

Frequencies (harmonic, cm-1): 20, 29, 40, 61, 76, 88, 141, 160, 208, 242, 258, 333, 349, 359, 386, 415, 428, 496, 511, 522, 553, 642, 670, 678, 702, 755, 804, 827, 845, 883, 925, 938, 966, 969, 986, 989, 1037, 1116, 1124, 1124, 1181, 1201, 1210, 1240, 1251, 1313, 1323, 1340, 1379, 1442, 1447, 1456, 1536, 1625, 1652, 1831, 1859, 2304, 3058, 3090, 3104, 3148, 3177, 3180, 3214, 3215
Zero-point energy: 4.615 eV
Entropy at 298.15 K (vibrations below 60 cm^-1 counted as 60): 519.6 J/(mol K)
Rotational constants (GHz): 1.303, 0.201, 0.186

CC(C)c1ccncc1CO, C9H13NO:

Frequencies (harmonic, cm-1): 32, 95, 110, 148, 211, 232, 255, 270, 282, 311, 352, 388, 471, 489, 561, 596, 656, 743, 788, 844, 859, 916, 934, 951, 977, 981, 1000, 1047, 1067, 1098, 1140, 1152, 1191, 1214, 1226, 1272, 1275, 1326, 1348, 1371, 1391, 1402, 1419, 1423, 1449, 1492, 1498, 1509, 1511, 1523, 1532, 1609, 1642, 3031, 3034, 3036, 3084, 3100, 3108, 3116, 3117, 3123, 3148, 3170, 3192, 3831
Zero-point energy: 5.621 eV
Entropy at 298.15 K (vibrations below 60 cm^-1 counted as 60): 428.2 J/(mol K)
Rotational constants (GHz): 1.329, 1.047, 0.693

COC(=O)N1CC[C@@H](OC)CC1=O, C8H13NO4:

Frequencies (harmonic, cm-1): 35, 50, 61, 88, 111, 156, 162, 201, 224, 255, 303, 333, 339, 403, 423, 452, 511, 568, 607, 622, 730, 787, 809, 862, 907, 934, 967, 983, 1032, 1082, 1107, 1130, 1150, 1165, 1186, 1187, 1199, 1220, 1232, 1267, 1272, 1326, 1337, 1353, 1384, 1391, 1400, 1436, 1463, 1481, 1483, 1488, 1497, 1508, 1509, 1518, 1527, 1778, 1781, 3000, 3007, 3050, 3058, 3068, 3072, 3078, 3114, 3134, 3142, 3146, 3150, 3184
Zero-point energy: 5.888 eV
Entropy at 298.15 K (vibrations below 60 cm^-1 counted as 60): 479.7 J/(mol K)
Rotational constants (GHz): 1.693, 0.490, 0.432

F[N@@]1C[C@@H]1CCl, C3H5ClFN:

Frequencies (harmonic, cm-1): 71, 154, 272, 330, 432, 489, 752, 786, 861, 886, 893, 1004, 1053, 1110, 1127, 1161, 1234, 1251, 1300, 1425, 1489, 1499, 3099, 3152, 3163, 3204, 3260
Zero-point energy: 2.198 eV
Entropy at 298.15 K (vibrations below 60 cm^-1 counted as 60): 334.7 J/(mol K)
Rotational constants (GHz): 9.939, 1.252, 1.204